Relaxed molecules, computed positions (Å). Atoms in no particular order

14
C5H5NO2S
O 0.521 0.199 -0.154
H -1.431 -0.350 -1.847
O 0.661 -2.427 0.548
S -1.546 0.076 1.492
H 1.901 -1.971 2.072
C 1.294 -1.647 1.209
C -1.505 0.548 -1.231
N -0.466 2.564 -2.539
H -2.552 0.747 -1.032
H 2.372 0.095 0.620
C -0.789 0.274 0.072
C 1.359 -0.164 0.927
C -0.917 1.668 -1.966
H 1.099 0.391 1.829

Bonds of each atom but hydrogen, with their lengths:
O1: C11 1.331, C12 1.415
O3: C6 1.203
S4: C11 1.621
C6: O3 1.203, H5 1.104, C12 1.511
C7: H2 1.091, H9 1.084, C11 1.512, C13 1.463
N8: C13 1.155
C11: O1 1.331, S4 1.621, C7 1.512
C12: O1 1.415, C6 1.511, H10 1.090, H14 1.091
C13: C7 1.463, N8 1.155

Double bonds: O3=C6, S4=C11
Triple bond: N8#C13

SMILES: N#CCC(=S)OCC=O

Atoms in the order of the SMILES: N8, C13, C7, C11, S4, O1, C12, C6, O3

---

29
C12H14N2O
C 0.548 -1.214 -0.192
C -1.445 1.408 0.770
H -0.391 -1.581 0.226
H -3.320 2.422 1.040
H 2.757 0.216 0.004
C -1.598 2.254 -1.880
N -4.643 3.986 -1.777
H 0.851 -2.629 2.202
O 0.764 0.239 1.735
H 0.284 1.263 -2.135
H 2.124 -4.315 -0.053
C 0.749 0.223 0.310
C -3.736 3.359 -1.419
H -1.665 2.587 -2.904
H 0.354 -3.937 0.146
N 1.956 0.768 -0.275
C -2.533 2.160 0.347
H 2.102 1.706 0.076
C 1.376 -3.621 0.297
C -0.513 1.508 -1.447
C -2.613 2.583 -0.979
H 0.436 -1.184 -1.277
H 2.629 -2.987 2.021
H -1.374 1.083 1.796
H 1.348 -0.473 2.013
C 1.665 -2.155 0.180
C -0.426 1.080 -0.122
H 2.635 -1.918 -0.236
C 1.677 -2.826 1.535

Bonds of each atom but hydrogen, with their lengths:
C1: H3 1.091, C12 1.535, H22 1.091, C26 1.507
C2: C17 1.389, H24 1.079, C27 1.393
C6: H14 1.079, C20 1.386, C21 1.397
N7: C13 1.159
O9: C12 1.425, H25 0.962
C12: C1 1.535, O9 1.425, N16 1.448, C27 1.517
C13: N7 1.159, C21 1.434
N16: H5 1.012, C12 1.448, H18 1.012
C17: C2 1.389, H4 1.081, C21 1.394
C19: H11 1.079, H15 1.080, C26 1.499, C29 1.502
C20: C6 1.386, H10 1.081, C27 1.395
C21: C6 1.397, C13 1.434, C17 1.394
C26: C1 1.507, C19 1.499, H28 1.082, C29 1.512
C27: C2 1.393, C12 1.517, C20 1.395
C29: H8 1.080, C19 1.502, H23 1.081, C26 1.512

Triple bond: N7#C13
Aromatic bonds: C2:C17, C2:C27, C6:C20, C6:C21, C17:C21, C20:C27

SMILES: N#Cc1ccc([C@@](N)(O)CC2CC2)cc1

Atoms in the order of the SMILES: N7, C13, C21, C17, C2, C27, C12, N16, O9, C1, C26, C19, C29, C20, C6

---

22
C7H12ClNO
H 2.759 2.743 0.985
C 1.330 1.231 1.550
H 2.021 1.890 -0.387
H -0.979 -3.464 -3.013
H -2.103 -3.166 -1.664
C -0.252 -2.094 -1.544
H -1.803 0.157 1.636
H 1.355 -0.744 -0.055
C -0.638 -1.053 -0.589
C -1.376 -2.712 -2.338
O 0.905 -2.452 -1.708
C 1.843 2.301 0.603
Cl 0.663 3.626 0.408
H 1.097 1.675 2.516
C -1.163 0.998 1.371
H -1.114 1.687 2.210
H -1.603 1.520 0.519
N 0.169 0.515 1.074
H -1.682 -0.791 -0.494
H -1.897 -1.942 -2.908
H 2.140 0.513 1.701
C 0.331 -0.437 0.128

Bonds of each atom but hydrogen, with their lengths:
C2: C12 1.518, H14 1.088, N18 1.445, H21 1.093
C6: C9 1.464, C10 1.509, O11 1.222
C9: C6 1.464, H19 1.081, C22 1.354
C10: H4 1.086, H5 1.090, C6 1.509, H20 1.091
O11: C6 1.222
C12: H1 1.086, C2 1.518, H3 1.087, Cl13 1.785
Cl13: C12 1.785
C15: H7 1.090, H16 1.087, H17 1.092, N18 1.448
N18: C2 1.445, C15 1.448, C22 1.352
C22: H8 1.085, C9 1.354, N18 1.352

Double bonds: C6=O11, C9=C22

C9=C22 E: C6 and N18 on opposite sides

SMILES: CC(=O)/C=C/N(C)CCCl

Atoms in the order of the SMILES: C10, C6, O11, C9, C22, N18, C15, C2, C12, Cl13

---

27
C12H13NO
C -0.555 -0.500 2.645
H 2.573 1.347 -2.684
H 1.749 1.459 -4.228
C 1.146 0.747 -0.461
H 1.154 2.394 -2.845
H 0.189 0.143 -4.807
C 0.829 0.533 0.870
H 1.417 1.027 1.630
C -0.973 -0.896 0.225
C 1.595 1.440 -3.153
N 0.758 0.305 -2.823
H -0.632 -0.475 5.928
C -0.223 -0.060 -3.822
C -1.741 -1.353 4.281
C -0.663 -0.689 -1.111
C 0.000 -0.053 3.807
H -2.549 -1.952 4.658
C 0.415 0.128 -1.490
H -1.272 -1.172 -1.859
O -1.624 -1.299 2.927
H 0.855 0.593 3.898
H -1.165 0.492 -3.714
H 1.973 1.400 -0.693
C -0.775 -0.610 4.870
H -0.444 -1.125 -3.772
C -0.233 -0.293 1.242
H -1.807 -1.532 0.481

Bonds of each atom but hydrogen, with their lengths:
C1: C16 1.363, O20 1.364, C26 1.454
C4: C7 1.385, C18 1.406, H23 1.079
C7: C4 1.385, H8 1.080, C26 1.396
C9: C15 1.387, C26 1.395, H27 1.080
C10: H2 1.089, H3 1.086, H5 1.095, N11 1.448
N11: C10 1.448, C13 1.447, C18 1.388
C13: H6 1.087, N11 1.447, H22 1.097, H25 1.089
C14: H17 1.074, O20 1.360, C24 1.354
C15: C9 1.387, C18 1.405, H19 1.079
C16: C1 1.363, H21 1.075, C24 1.429
C18: C4 1.406, N11 1.388, C15 1.405
O20: C1 1.364, C14 1.360
C24: H12 1.076, C14 1.354, C16 1.429
C26: C1 1.454, C7 1.396, C9 1.395

Aromatic bonds: C1:C16, C1:O20, C4:C7, C4:C18, C7:C26, C9:C15, C9:C26, C14:O20, C14:C24, C15:C18, C16:C24

SMILES: CN(C)c1ccc(-c2ccco2)cc1

Atoms in the order of the SMILES: C10, N11, C13, C18, C4, C7, C26, C1, C16, C24, C14, O20, C9, C15